Proton affinities of CC(=O)C1CCC(C#N)CC1C(N)=O (calculated, gas phase, 298.15 K, from a machine-learned potential, ±0.6 kcal/mol):

ion formed	atom	proton affinity (kcal/mol)
CC(=O)C1CCC(C#N)CC1C(N)=[OH+]	O	214.8
CC(=O)C1CCC(C#[NH+])CC1C(N)=O	N	196.8